Isomers, calculated (gas phase, 298.15 K, ±0.4 kcal/mol)

**C5H7BrClNO**

isomer: enthalpy above the lowest of these (kcal/mol)
- O=C1C[C@@H](Br)CCN1Cl: 13.8
- NC(=O)[C@@]1(Br)CC[C@H]1Cl: 0.0
- O=C1C[C@@H](Cl)CCN1Br: 9.1

**C6H11NO3**

- CC(=O)OCN(C)C(C)=O: 6.7
- CC(=O)OCC(=O)N(C)C: 12.9
- CN(CCO)C(=O)CC=O: 27.9
- COCN(C)C(=O)CC=O: 35.9
- CC(=O)CN(C)C(=O)CO: 19.7
- CN(CC=O)C(=O)CCO: 26.1
- CCC(=O)N(C)CC(=O)O: 2.0
- COCCC(=O)CC(N)=O: 19.7
- CC(=O)CC(=O)N(C)CO: 15.7
- COCC(=O)N(C)CC=O: 40.9
- CCN(C)C(=O)CC(=O)O: 0.9
- CC(=O)N(C)CCC(=O)O: 0.0

**C12H15N**

- N[C@@H]1C[C@@H]1/C=C\Cc1ccccc1: 1.6
- N[C@@H]1C[C@@H]1/C=C/Cc1ccccc1: 0.4
- N[C@@H]1C[C@H]1/C=C/Cc1ccccc1: 0.0
- N[C@@H]1C[C@H]1/C=C\Cc1ccccc1: 0.9